Enthalpies of isomers, calculated (gas phase, 298.15 K):

C17H24S (±3 kJ/mol):

isomer	relative enthalpy (kJ/mol)
CCc1cccc(C[C@H]2CC[C@]3(SC)CC[C@H]23)c1	99.4
C[C@H](c1ccccc1)[C@]12CCCCC[C@H]1CCS2	42.8
c1ccc(CS[C@H]2CCC[C@H]3CCCC[C@@H]32)cc1	3.2
c1ccc(CS[C@H]2CC[C@@H]3CCCC[C@H]3C2)cc1	0.0
C[C@H](c1ccc2c(c1)CCCCC2)[C@H]1CCSC1	14.6
c1ccc(CC[C@H]2CS[C@@H]3CCCC[C@H]3C2)cc1	3.0

C10H20NP (±0.9 kJ/mol):

isomer	relative enthalpy (kJ/mol)
CP(C)[C@]12CCC[C@H]1CNCC2	0.0
CP(C)[C@]12CCC[C@@H]1CNCC2	8.9

C14H14F3NO3 (±1.3 kJ/mol):

isomer	relative enthalpy (kJ/mol)
O=C(O[C@]1(C(F)(F)F)Cc2ccccc2N1)[C@@H]1CCCO1	0.0
O=C(O[C@]1(C(F)(F)F)Cc2ccccc2N1)[C@H]1CCCO1	0.6

C10H17NO2 (±1 kJ/mol):

isomer	relative enthalpy (kJ/mol)
C=C(C)C/N=C(/CCC(C)=O)OC	8.0
C=C(C)C/N=C(\CCC(C)=O)OC	0.0

C8H9NO3S2 (±1 kJ/mol):

isomer	relative enthalpy (kJ/mol)
CS(=O)(=O)[C@H]1C(=O)N[C@H]1c1cccs1	12.5
CS(=O)(=O)[C@H]1C(=O)N[C@@H]1c1cccs1	0.0

C7H10N4O2S2 (±3 kJ/mol):

isomer	relative enthalpy (kJ/mol)
O/N=C\c1[nH]c(S)nc1O[C@H]1NCCS1	62.8
NS(=O)(=O)[C@H]1CCCc2nncnc2S1	0.0

C14H17Cl (±1 kJ/mol):

isomer	relative enthalpy (kJ/mol)
CC(C)/C(=C\c1ccc(Cl)cc1)C1CC1	2.1
CC(C)/C(=C/c1ccc(Cl)cc1)C1CC1	0.0

C4H10O (±1 kJ/mol):

isomer	relative enthalpy (kJ/mol)
CC[C@H](C)O	18.1
CC(C)(C)O	0.0
CCCOC	73.3
COC(C)C	60.8